**Calculated bond lengths and angles (isolated molecules, atoms numbered as in the SMILES, hydrogens last)**

O=[N+]([O-])c1ccc([C@@H](Cl)CCC2CC2)cc1

bond: length (Å)
- O1=N2: 1.222
- N2-O3: 1.222
- N2-C4: 1.468
- C4:C5: 1.388
- C5:C6: 1.386
- C6:C7: 1.396
- C7-C8: 1.503
- C8-Cl9: 1.803
- C8-C10: 1.523
- C10-C11: 1.525
- C11-C12: 1.506
- C12-C13: 1.506
- C13-C14: 1.504
- C7:C15: 1.393
- C15:C16: 1.390
- C16:C4: 1.384
- C14-C12: 1.501
- C5-H17: 1.078
- C6-H18: 1.081
- C8-H19: 1.087
- C10-H20: 1.094
- C10-H21: 1.092
- C11-H22: 1.092
- C11-H23: 1.092
- C12-H24: 1.084
- C13-H25: 1.080
- C13-H26: 1.081
- C14-H27: 1.080
- C14-H28: 1.079
- C15-H29: 1.082
- C16-H30: 1.078

angle: value (degrees)
- O1-N2-O3: 124.8
- O1-N2-C4: 117.6
- O3-N2-C4: 117.6
- N2-C4-C5: 118.8
- N2-C4-C16: 118.8
- C5-C4-C16: 122.4
- C4-C5-C6: 118.5
- C5-C6-C7: 120.6
- C6-C7-C8: 121.0
- C6-C7-C15: 119.4
- C8-C7-C15: 119.5
- C7-C8-Cl9: 109.8
- C7-C8-C10: 112.1
- Cl9-C8-C10: 109.9

O=[N+]([O-])c1ccc([C@@H](Cl)CCCCl)cc1

bond: length (Å)
- O1=N2: 1.222
- N2-O3: 1.222
- N2-C4: 1.468
- C4:C5: 1.384
- C5:C6: 1.389
- C6:C7: 1.393
- C7-C8: 1.503
- C8-Cl9: 1.802
- C8-C10: 1.522
- C10-C11: 1.523
- C11-C12: 1.515
- C12-Cl13: 1.793
- C7:C14: 1.395
- C14:C15: 1.386
- C15:C4: 1.387
- C5-H16: 1.078
- C6-H17: 1.082
- C8-H18: 1.088
- C10-H19: 1.092
- C10-H20: 1.091
- C11-H21: 1.092
- C11-H22: 1.090
- C12-H23: 1.085
- C12-H24: 1.087
- C14-H25: 1.081
- C15-H26: 1.078

angle: value (degrees)
- O1-N2-O3: 124.9
- O1-N2-C4: 117.6
- O3-N2-C4: 117.6
- N2-C4-C5: 118.8
- N2-C4-C15: 118.8
- C5-C4-C15: 122.4
- C4-C5-C6: 118.3
- C5-C6-C7: 120.7
- C6-C7-C8: 119.1
- C6-C7-C14: 119.5
- C8-C7-C14: 121.3
- C7-C8-Cl9: 110.5
- C7-C8-C10: 111.7
- Cl9-C8-C10: 110.2

O=[N+]([O-])c1ccc([C@@H](Cl)CCS)cc1

bond: length (Å)
- O1=N2: 1.222
- N2-O3: 1.222
- N2-C4: 1.469
- C4:C5: 1.388
- C5:C6: 1.386
- C6:C7: 1.396
- C7-C8: 1.503
- C8-Cl9: 1.802
- C8-C10: 1.520
- C10-C11: 1.521
- C11-S12: 1.815
- C7:C13: 1.393
- C13:C14: 1.390
- C14:C4: 1.384
- C5-H15: 1.078
- C6-H16: 1.081
- C8-H17: 1.087
- C10-H18: 1.093
- C10-H19: 1.093
- C11-H20: 1.087
- C11-H21: 1.088
- S12-H22: 1.338
- C13-H23: 1.082
- C14-H24: 1.078

angle: value (degrees)
- O1-N2-O3: 124.9
- O1-N2-C4: 117.6
- O3-N2-C4: 117.6
- N2-C4-C5: 118.9
- N2-C4-C14: 118.8
- C5-C4-C14: 122.4
- C4-C5-C6: 118.5
- C5-C6-C7: 120.6
- C6-C7-C8: 121.2
- C6-C7-C13: 119.5
- C8-C7-C13: 119.3
- C7-C8-Cl9: 110.4
- C7-C8-C10: 112.0
- Cl9-C8-C10: 110.0